Computed tautomeric equilibria (gas phase, 298.15 K, ±0.02 eV)

| tautomer A | tautomer B | ΔH (A to B) (eV) | ΔG (A to B) (eV) | B at equilibrium (%) |
| --- | --- | --- | --- | --- |
| C=C(C)C(O)C(=O)CB(O)O | CC(C)=C(O)C(=O)CB(O)O | -0.167 | -0.220 | >99 |
| C=C(C)C(O)C(=O)CB(O)O | C=C(C)C(=O)C(O)CB(O)O | -0.109 | -0.109 | 99 |
| C=C(C)C(O)C(=O)CB(O)O | C=C(C)C(O)=C(O)CB(O)O | 0.335 | 0.322 | <1 |
| C=C(C)C(O)C(=O)CB(O)O | CC(C)=C(O)C(O)=CB(O)O | 0.046 | 0.042 | 16 |
| C#Cc1cccc(NC(=O)CF)c1 | C#Cc1cccc(N=C(O)CF)c1 | 0.654 | 0.639 | <1 |
| C#Cc1cccc(NC(=O)CF)c1 | C#Cc1cccc(NC(O)=CF)c1 | 1.198 | 1.194 | <1 |
| Nc1nc(Cl)c(O)nc1OC(F)(F)F | Nc1nc(Cl)c(=O)[nH]c1OC(F)(F)F | 0.412 | 0.395 | <1 |
| Nc1nc(Cl)c(O)nc1OC(F)(F)F | N=c1[nH]c(Cl)c(O)nc1OC(F)(F)F | 0.855 | 0.839 | <1 |
| CC(=O)OC(F)COc1ccccc1 | C=C(O)OC(F)COc1ccccc1 | 1.149 | 1.169 | <1 |
| CON1CC(NC(C)=O)CC1=O | C=C(O)NC1C=C(O)N(OC)C1 | 1.866 | 1.919 | <1 |
| CON1CC(NC(C)=O)CC1=O | CON1CC(N=C(C)O)CC1=O | 0.536 | 0.554 | <1 |
| CON1CC(NC(C)=O)CC1=O | CON1CC(NC(C)=O)C=C1O | 0.786 | 0.799 | <1 |
| CON1CC(NC(C)=O)CC1=O | CON1CC(N=C(C)O)C=C1O | 1.402 | 1.423 | <1 |
| NN=Cc1ccc(N)cc1 | N=C1C=CC(=CNN)C=C1 | 1.140 | 1.135 | <1 |